## Bonds broken and formed, computed (isolated molecules, 298.15 K, bond dissociation enthalpies in kJ/mol, from a machine-learned potential, ±3 kJ/mol)

CCC1C(=O)OCC1c1ccc([N+](=O)[O-])cc1 + hydrogen chloride, Cl -> chloroethane, CCCl + O=C1CC(c2ccc([N+](=O)[O-])cc2)CO1; broken C-C in CCC1C(=O)OCC1c1ccc([N+](=O)[O-])cc1 358.5, Cl-H in hydrogen chloride, Cl 431.1; formed C-Cl in chloroethane, CCCl 354.2, C-H in O=C1CC(c2ccc([N+](=O)[O-])cc2)CO1 400.5; ΔH 789.6 - 754.7 = 34.9 kJ/mol